Isomers, computed (isolated molecules, 298.15 K)

C13H13BO2 (±0.7 kcal/mol):

isomer	ΔH relative to the lowest isomer listed (kcal/mol)
Cc1ccc(-c2cccc(B(O)O)c2)cc1	0.2
OB(O)c1cccc(Cc2ccccc2)c1	4.5
OB(O)C(c1ccccc1)c1ccccc1	7.4
Cc1ccc(-c2ccc(B(O)O)cc2)cc1	0.0

C13H13N5O4 (±0.9 kcal/mol):

isomer	ΔH relative to the lowest isomer listed (kcal/mol)
O=C(c1ncn[nH]1)c1cnncc1[C@@H](O)C(=O)OC1CCC1	86.6
COC(=O)c1nc2cnc(NC(C)=O)c(C(N)=O)c2cc1N	0.0

C12H14O3 (±0.2 kcal/mol):

isomer	ΔH relative to the lowest isomer listed (kcal/mol)
COC(=O)C/C=C\c1cccc(OC)c1	0.3
COC(=O)C/C=C/c1cccc(OC)c1	0.0

C9H11Br (±0.2 kcal/mol):

isomer	ΔH relative to the lowest isomer listed (kcal/mol)
C#C[C@@H](C=C)C[C@@H](Br)C=C	0.2
C#C[C@@H](C=C)C[C@H](Br)C=C	0.0

C9H15NO2 (±0.5 kcal/mol):

isomer	ΔH relative to the lowest isomer listed (kcal/mol)
N[C@@H](C(=O)OCC1CC1)C1CC1	10.3
C#CC[C@@H](NC(C)(C)C)C(=O)O	0.0

C9H18N4O (±0.6 kcal/mol):

isomer	ΔH relative to the lowest isomer listed (kcal/mol)
COc1nnnn1C(C)(C)C(C)(C)C	39.9
NC[C@@]12CCC[C@]1(C(N)=O)NCNC2	0.0
C/C(=C/[C@@H]1CCCN1)N(N)/C(O)=C\N	59.1

C7H12O4 (±0.2 kcal/mol):

isomer	ΔH relative to the lowest isomer listed (kcal/mol)
C=CC[C@@H](O)[C@@H](O)CC(=O)O	0.2
C=CC[C@@H](O)[C@H](O)CC(=O)O	0.0

C10H16O2S (±0.2 kcal/mol):

isomer	ΔH relative to the lowest isomer listed (kcal/mol)
C=C[C@@H](S/C=C\CC(=O)O)C(C)C	0.0
C=C[C@@H](S/C=C/CC(=O)O)C(C)C	1.7